**Enthalpies of homolysis, computed (gas phase, 298.15 K, ±1.9 kJ/mol)**

**FC(F)(F)C1=CCCC1**

bond: radicals formed; enthalpy of homolysis (kJ/mol)
C-H: FC(F)(F)C1=C[CH]CC1 + hydrogen atom ([H]); 352
C-H: FC(F)(F)C1=CCC[CH]1 + hydrogen atom ([H]); 362
C-H: FC(F)(F)C1=CC[CH]C1 + hydrogen atom ([H]); 406
C-C: F[C](F)F + [C]1=CCCC1; 477
C-H: FC(F)(F)C1=[C]CCC1 + hydrogen atom ([H]); 483
C-F: fluorine atom ([F]) + F[C](F)C1=CCCC1; 490

**NC(CO)CC=O**

C-C: N[CH]CO + [CH2]C=O; 326
C-C: N[CH]CC=O + [CH2]O; 340
C-C: [CH2]C(N)CO + formyl radical ([CH]=O); 352
C-N: amino radical ([NH2]) + O=CC[CH]CO; 366
C-H: NC(CO)C[C]=O + hydrogen atom ([H]); 373
C-H: N[C](CO)CC=O + hydrogen atom ([H]); 384
C-H: NC([CH]C=O)CO + hydrogen atom ([H]); 385
C-H: NC([CH]O)CC=O + hydrogen atom ([H]); 391
C-O: [CH2]C(N)CC=O + hydroxyl radical ([OH]); 402
N-H: [NH]C(CO)CC=O + hydrogen atom ([H]); 422
O-H: NC(C[O])CC=O + hydrogen atom ([H]); 445